Calculated geometry of C#Cc1cccc(C(=O)OCS)c1, C10H8O2S (gas phase, Å, at the energy minimum)

21
C#Cc1cccc(C(=O)OCS)c1
C -1.6201 -0.3733 1.3813
C -3.0015 -0.0148 1.4823
C -0.8791 -0.0016 0.2575
O 2.4685 -0.2283 -1.1169
H -1.3492 0.5595 -0.5350
C 1.2932 0.0232 -1.0059
C -1.0016 -1.0966 2.4060
S 2.3569 2.5533 -2.7894
H 3.3369 1.9057 -2.1509
C 0.4643 -0.3524 0.1674
H 2.1207 -1.3300 1.0954
H -5.1903 0.5568 1.6460
H 0.8091 -2.0026 3.1041
C 1.3491 1.0945 -3.0815
O 0.5878 0.6787 -1.9457
H -1.5804 -1.3815 3.2726
H 0.6147 1.3622 -3.8326
C 0.3399 -1.4429 2.3082
H 1.9711 0.2742 -3.4240
C -4.1663 0.2883 1.5691
C 1.0764 -1.0724 1.1921

Rotational constants (GHz): 1.372, 0.353, 0.294